Reaction enthalpies from bond strengths (computed, gas phase, 298.15 K, bond dissociation enthalpies in kcal/mol, from a machine-learned potential, ±0.4 kcal/mol)

N#CCNCO + methane, C -> CCNCO + hydrogen cyanide, C#N: ΔH 7.6 kcal/mol
  broken: C-C in N#CCNCO 111.1, C-H in methane, C 104.7
  formed: C-C in CCNCO 81.9, C-H in hydrogen cyanide, C#N 126.3